# Calculated conformers (isolated molecules, atoms numbered as in the SMILES, hydrogens last, ±0.4 kJ/mol)

## O=C(CCF)SCc1ccc(F)cc1

conformer: shape, ΔE (kJ/mol)
- 1: O1-C2-C3-C4 45°; C2-C3-C4-F5 68°; O1-C2-S6-C7 3°; C2-S6-C7-C8 85°; S6-C7-C8-C9 -98°, 0.00
- 2: O1-C2-C3-C4 -44°; C2-C3-C4-F5 -69°; O1-C2-S6-C7 -1°; C2-S6-C7-C8 89°; S6-C7-C8-C9 -94°, 0.87
- 3: O1-C2-C3-C4 -17°; C2-C3-C4-F5 180°; O1-C2-S6-C7 -5°; C2-S6-C7-C8 -82°; S6-C7-C8-C9 -76°, 2.18
- 4: O1-C2-C3-C4 6°; C2-C3-C4-F5 179°; O1-C2-S6-C7 4°; C2-S6-C7-C8 83°; S6-C7-C8-C9 76°, 2.33
- 5: O1-C2-C3-C4 71°; C2-C3-C4-F5 -178°; O1-C2-S6-C7 -5°; C2-S6-C7-C8 -82°; S6-C7-C8-C9 -77°, 2.33

## N=C=NCc1ccccc1

- 1: C2-N3-C4-C5 -11°; N3-C4-C5-C6 79°, 0.00
- 2: C2-N3-C4-C5 -121°; N3-C4-C5-C6 156°, 3.36

18
N=C=NCc1ccccc1 conformer 1, 0.00 kJ/mol
N 1.790 2.655 -0.529
C 0.580 2.469 -0.633
N -0.636 2.448 -0.644
C -1.476 1.338 -0.191
C -0.718 0.066 0.064
C -0.001 -0.099 1.249
C 0.738 -1.255 1.471
C 0.766 -2.259 0.508
C 0.055 -2.101 -0.677
C -0.682 -0.942 -0.896
H 2.364 2.375 -1.313
H -2.239 1.181 -0.951
H -1.983 1.672 0.715
H -0.021 0.682 1.998
H 1.288 -1.373 2.393
H 1.336 -3.160 0.681
H 0.073 -2.878 -1.427
H -1.235 -0.819 -1.818

18
N=C=NCc1ccccc1 conformer 2, 3.36 kJ/mol
N -0.870 -2.079 3.758
C -0.933 -1.291 2.817
N -1.139 -0.435 1.980
C -1.353 -0.675 0.560
C -0.334 0.040 -0.292
C -0.060 -0.443 -1.570
C 0.839 0.219 -2.398
C 1.476 1.371 -1.952
C 1.209 1.854 -0.676
C 0.308 1.193 0.151
H 0.050 -2.389 4.037
H -1.337 -1.742 0.333
H -2.349 -0.301 0.320
H -0.548 -1.345 -1.917
H 1.048 -0.170 -3.385
H 2.180 1.884 -2.592
H 1.706 2.746 -0.321
H 0.106 1.561 1.147

## CC(=O)Oc1ccc2cccc(Br)c2c1

- 1: C1-C2-O4-C5 -179°; C2-O4-C5-C6 62°, 0.00
- 2: C1-C2-O4-C5 -1°; C2-O4-C5-C6 -93°, 17.13